Geometry, computed (isolated molecules, Å, at the energy minimum):

33
C13H15F3O2
H 0.5022 1.8279 -2.9574
C 2.9624 0.6199 -3.0172
C 0.4714 0.7391 -2.8926
F -4.8149 -1.4589 2.0800
H 2.5595 -1.7246 -1.6513
C -0.6116 0.8491 3.2901
C 1.7302 0.1980 -2.2200
C -3.6228 -1.5910 1.4906
H 1.6056 -1.7548 -3.1363
H 1.9292 1.8812 -0.8674
C 1.6677 -1.3249 -2.1363
H 0.1678 1.4604 3.7213
C 0.7268 0.8772 1.2110
F -3.7860 -1.3191 0.1914
H 2.7766 0.4247 -0.3346
H -3.5884 -0.6015 4.0089
C -2.5833 -0.7103 2.1185
C 1.8773 0.7925 -0.8299
H -1.3721 -0.6502 0.3440
H 2.9066 0.2232 -4.0307
C -1.7252 0.4719 4.0272
F -3.2870 -2.8866 1.5757
C -0.4834 0.4430 1.9634
H -0.4228 0.4559 -2.3392
H 3.0355 1.7063 -3.0840
H 0.3854 0.3430 -3.9046
O 1.5990 1.5663 1.6795
H 3.8772 0.2436 -2.5574
H 0.7965 -1.6520 -1.5704
O 0.7334 0.4137 -0.0438
H -1.8265 0.7881 5.0548
C -1.4704 -0.3408 1.3732
C -2.7158 -0.3102 3.4433

Structure: CC(C)(C)COC(=O)c1cccc(C(F)(F)F)c1